## Reaction thermochemistry (calculated, gas phase, 298.15 K, ±3 kJ/mol)

reaction	type	heat of reaction (kJ/mol)	ΔG (kJ/mol)
formylcyclopentane, O=CC1CCCC1 + hydrogen peroxide, OO = carboxycyclopentane, O=C(O)C1CCCC1 + water, O	oxidation of the C(=O)-H group with hydrogen peroxide	-369.5	-363.3
formylcyclopentane, O=CC1CCCC1 + chlorine, ClCl = O=CC1CCCC1Cl + hydrogen chloride, Cl	chlorination of a saturated carbon	-129.8	-127.1
formylcyclopentane, O=CC1CCCC1 + methanol, CO = COC(O)C1CCCC1	addition of methanol to the carbonyl group	-48.2	4.7
formylcyclopentane, O=CC1CCCC1 + methane, C = formaldehyde, C=O + methylcyclopentane, CC1CCCC1	exchange of groups with methane	46.1	40.5
CC(C)C1CC(S)CO1 + methane, C = CC1CC(S)CO1 + propane, CCC	exchange of groups with methane	19.5	10.4
CC(C)C1CC(S)CO1 + chlorine, ClCl = CC(C)C1CC(S)(Cl)CO1 + hydrogen chloride, Cl	chlorination of a saturated carbon	-122.6	-119.9
CC(C)C1CC(S)CO1 + methane, C = ethane, CC + CCC1CC(S)CO1	exchange of groups with methane	18.7	14.6
CC(C)C1CC(S)CO1 + chlorine, ClCl = CC(C)C1CC(S)C(Cl)O1 + hydrogen chloride, Cl	chlorination of a saturated carbon	-146.8	-143.4
O=C(NCCl)c1cccc(O)c1 + nitric acid, O[N+](=O)[O-] = O=C(NCCl)c1cc(O)ccc1[N+](=O)[O-] + water, O	nitration of the aromatic ring with nitric acid	-103.0	-97.1
O=C(NCCl)c1cccc(O)c1 + chlorine, ClCl = O=C(NCCl)c1cccc(O)c1Cl + hydrogen chloride, Cl	chlorination of the aromatic ring	-106.1	-103.1
O=C(NCCl)c1cccc(O)c1 + water, O = NCCl + O=C(O)c1cccc(O)c1	hydrolysis of the C(=O)-N bond	3.7	-2.2
O=C(NCCl)c1cccc(O)c1 + chlorine, ClCl = O=C(NC(Cl)Cl)c1cccc(O)c1 + hydrogen chloride, Cl	chlorination of a saturated carbon	-108.8	-105.9
OCCC1CCC1CCl + hydrogen, [H][H] = CCC(CCl)CCCO	opening of the four-membered ring with hydrogen	-127.8	-99.4
OCCC1CCC1CCl = C=CC1CCC1CCl + water, O	loss of water	36.2	-11.3
OCCC1CCC1CCl = C=C1CCC1CCO + hydrogen chloride, Cl	loss of hydrogen chloride	67.6	21.0
OCCC1CCC1CCl + methane, C = CCC1CCC1CCl + methanol, CO	exchange of groups with methane	25.0	15.0